Bond dissociation enthalpy by substituent, calculated (isolated molecules, 298.15 K, ±2 kJ/mol)

{"substituent": "ethynyl", "molecule": "C#CCNC(=O)NCC#C", "product": "C#C[CH2] + C#CCNC([NH])=O", "bond_dissociation_enthalpy_kj_per_mol": 323.5}
{"substituent": "methoxycarbonyl", "molecule": "C#CCNC(=O)NCC(=O)OC", "product": "C#C[CH2] + COC(=O)CNC([NH])=O", "bond_dissociation_enthalpy_kj_per_mol": 325.2}
{"substituent": "methoxy", "molecule": "C#CCNC(=O)NCOC", "product": "C#C[CH2] + COCNC([NH])=O", "bond_dissociation_enthalpy_kj_per_mol": 329.2}
{"substituent": "chloro", "molecule": "C#CCNC(=O)NCCl", "product": "C#C[CH2] + [NH]C(=O)NCCl", "bond_dissociation_enthalpy_kj_per_mol": 329.2}
{"substituent": "nitro", "molecule": "C#CCNC(=O)NC[N+](=O)[O-]", "product": "C#C[CH2] + [NH]C(=O)NC[N+](=O)[O-]", "bond_dissociation_enthalpy_kj_per_mol": 332.9}

{"substituent": "2-thienyl", "molecule": "O=[N+]([O-])CCC(Cl)c1cccs1", "product": "O=[N+]([O-])CC[C](Cl)c1cccs1 + [H]", "bond_dissociation_enthalpy_kj_per_mol": 347.4}
{"substituent": "vinyl", "molecule": "C=CC(Cl)CC[N+](=O)[O-]", "product": "C=C[C](Cl)CC[N+](=O)[O-] + [H]", "bond_dissociation_enthalpy_kj_per_mol": 347.5}
{"substituent": "cyclopropyl", "molecule": "O=[N+]([O-])CCC(Cl)C1CC1", "product": "O=[N+]([O-])CC[C](Cl)C1CC1 + [H]", "bond_dissociation_enthalpy_kj_per_mol": 395.1}
{"substituent": "H", "molecule": "O=[N+]([O-])CCCCl", "product": "O=[N+]([O-])CC[CH]Cl + [H]", "bond_dissociation_enthalpy_kj_per_mol": 409.9}
{"substituent": "trifluoromethoxy", "molecule": "O=[N+]([O-])CCC(Cl)OC(F)(F)F", "product": "O=[N+]([O-])CC[C](Cl)OC(F)(F)F + [H]", "bond_dissociation_enthalpy_kj_per_mol": 414.6}